## Calculated imine formation with methylamine with CN by substituent (gas phase, 298.15 K, machine-learned potential, ±0.02 eV)

| substituent | molecule | product | reaction enthalpy (eV) |
| --- | --- | --- | --- |
| carboxy | COCC(=O)C(=O)O | CN=C(COC)C(=O)O + O | -0.283 |
| H | COCC=O | CN=CCOC + O | -0.229 |
| chloromethyl | COCC(=O)CCl | CN=C(CCl)COC + O | -0.093 |
| fluoromethyl | COCC(=O)CF | CN=C(CF)COC + O | -0.047 |
| hydroxymethyl | COCC(=O)CO | CN=C(CO)COC + O | -0.027 |